**Conformers, calculated (gas phase, atoms numbered as in the SMILES, hydrogens last, ±0.4 kJ/mol)**

**Cc1ccc(CC(=O)C[C@H]2CO2)cc1**

| conformer | shape | energy above the lowest (kJ/mol) |
| --- | --- | --- |
| 1 | C4-C5-C6-C7 -112°; C5-C6-C7-O8 -115°; C6-C7-C9-C10 -117°; C7-C9-C10-C11 95° | 0.0 |
| 2 | C4-C5-C6-C7 64°; C5-C6-C7-O8 -103°; C6-C7-C9-C10 -160°; C7-C9-C10-C11 94° | 2.6 |
| 3 | C4-C5-C6-C7 68°; C5-C6-C7-O8 -102°; C6-C7-C9-C10 -164°; C7-C9-C10-C11 94° | 2.6 |
| 4 | C4-C5-C6-C7 -110°; C5-C6-C7-O8 -102°; C6-C7-C9-C10 -161°; C7-C9-C10-C11 93° | 2.7 |
| 5 | C4-C5-C6-C7 114°; C5-C6-C7-O8 116°; C6-C7-C9-C10 -94°; C7-C9-C10-C11 -35° | 2.7 |

**Cc1ccc(CC(=O)C[Si](C)(C)C)cc1**

| conformer | shape | energy above the lowest (kJ/mol) |
| --- | --- | --- |
| 1 | C4-C5-C6-C7 -113°; C5-C6-C7-O8 -112°; C6-C7-C9-Si10 -108°; C7-C9-Si10-C11 -148° | 0.0 |
| 2 | C4-C5-C6-C7 -116°; C5-C6-C7-O8 -108°; C6-C7-C9-Si10 -107°; C7-C9-Si10-C11 -149° | 0.1 |
| 3 | C4-C5-C6-C7 80°; C5-C6-C7-O8 -111°; C6-C7-C9-Si10 -120°; C7-C9-Si10-C11 53° | 0.5 |
| 4 | C4-C5-C6-C7 -66°; C5-C6-C7-O8 111°; C6-C7-C9-Si10 -98°; C7-C9-Si10-C11 52° | 1.6 |
| 5 | C4-C5-C6-C7 64°; C5-C6-C7-O8 -130°; C6-C7-C9-Si10 86°; C7-C9-Si10-C11 -76° | 3.4 |

**Cc1ccc(CC(=O)Cc2ccc(Cl)cc2)cc1**

| conformer | shape | energy above the lowest (kJ/mol) |
| --- | --- | --- |
| 1 | C4-C5-C6-C7 -109°; C5-C6-C7-O8 -128°; C6-C7-C9-C10 -91°; C7-C9-C10-C11 -55° | 0.0 |
| 2 | C4-C5-C6-C7 -119°; C5-C6-C7-O8 -124°; C6-C7-C9-C10 59°; C7-C9-C10-C11 -116° | 3.6 |
| 3 | C4-C5-C6-C7 -119°; C5-C6-C7-O8 -126°; C6-C7-C9-C10 60°; C7-C9-C10-C11 -117° | 3.8 |
| 4 | C4-C5-C6-C7 -62°; C5-C6-C7-O8 120°; C6-C7-C9-C10 -64°; C7-C9-C10-C11 -65° | 3.8 |
| 5 | C4-C5-C6-C7 120°; C5-C6-C7-O8 131°; C6-C7-C9-C10 -55°; C7-C9-C10-C11 -59° | 4.0 |

**N#CCC(=O)CC(=O)OO**

| conformer | shape | energy above the lowest (kJ/mol) |
| --- | --- | --- |
| 1 | C2-C3-C4-O5 146°; C3-C4-C6-C7 -62°; C4-C6-C7-O8 18°; C6-C7-O9-O10 -179°; C7-O9-O10-H15 0°; hydrogen bond O10-H···O8 1.86 Å | 0.0 |
| 2 | C2-C3-C4-O5 -149°; C3-C4-C6-C7 61°; C4-C6-C7-O8 -15°; C6-C7-O9-O10 179°; C7-O9-O10-H15 0°; hydrogen bond O10-H···O8 1.87 Å | 0.0 |
| 3 | C2-C3-C4-O5 142°; C3-C4-C6-C7 -65°; C4-C6-C7-O8 31°; C6-C7-O9-O10 -178°; C7-O9-O10-H15 0°; hydrogen bond O10-H···O8 1.86 Å | 0.1 |
| 4 | C2-C3-C4-O5 -118°; C3-C4-C6-C7 -23°; C4-C6-C7-O8 80°; C6-C7-O9-O10 172°; C7-O9-O10-H15 -82°; hydrogen bond O10-H···N1 2.18 Å | 10.3 |

15
N#CCC(=O)CC(=O)OO conformer 1, 0.0 kJ/mol
N -1.8510 1.6426 1.7005
C -1.7554 0.5655 1.2923
C -1.5612 -0.7901 0.7898
C -0.0963 -1.2214 0.7923
O 0.1958 -2.3681 1.0116
C 0.9669 -0.1788 0.5003
C 0.8182 0.3979 -0.8804
O -0.1628 0.3540 -1.5822
O 1.9532 0.9999 -1.2546
O 1.8139 1.5797 -2.5622
H -2.1256 -1.5049 1.3830
H -1.9095 -0.8302 -0.2429
H 0.8780 0.6482 1.2083
H 1.9479 -0.6319 0.6120
H 0.8879 1.3376 -2.7677

15
N#CCC(=O)CC(=O)OO conformer 2, 0.0 kJ/mol
N -2.1812 0.4092 1.9375
C -1.7179 -0.4474 1.3153
C -1.1261 -1.4807 0.4724
C -0.6783 -0.9578 -0.8911
O -0.7119 -1.6793 -1.8538
C -0.1855 0.4734 -0.9934
C 1.0276 0.7092 -0.1363
O 1.4427 -0.0053 0.7433
O 1.6178 1.8604 -0.4776
O 2.7648 2.1101 0.3516
H -1.8302 -2.2929 0.3095
H -0.2415 -1.8742 0.9738
H -0.9649 1.1578 -0.6514
H 0.0432 0.6953 -2.0321
H 2.7414 1.3223 0.9324

15
N#CCC(=O)CC(=O)OO conformer 3, 0.1 kJ/mol
N 1.9933 0.1571 -2.3920
C 0.8601 0.1238 -2.1671
C -0.5595 0.1241 -1.8299
C -0.8718 0.9585 -0.5901
O -1.8749 1.6211 -0.5402
C 0.1000 0.9102 0.5768
C 0.1594 -0.4627 1.1864
O 0.0063 -1.5153 0.6153
O 0.4247 -0.3785 2.4953
O 0.5227 -1.6880 3.0791
H -1.1510 0.5106 -2.6558
H -0.8633 -0.9023 -1.6195
H -0.2029 1.6412 1.3202
H 1.1073 1.1479 0.2272
H 0.3498 -2.2476 2.2943

15
N#CCC(=O)CC(=O)OO conformer 4, 10.3 kJ/mol
N -2.2926 -0.2125 0.8282
C -1.6735 -0.4861 -0.1084
C -0.8171 -0.7959 -1.2504
C 0.2396 0.2936 -1.4783
O 0.2456 0.9247 -2.5011
C 1.3173 0.5102 -0.4209
C 0.9023 0.0134 0.9400
O 0.9387 -1.1259 1.2999
O 0.3852 1.0577 1.6321
O -0.2008 0.6232 2.8655
H -0.3206 -1.7457 -1.0456
H -1.4131 -0.8751 -2.1554
H 1.5705 1.5665 -0.4178
H 2.1871 -0.0677 -0.7335
H -1.0687 0.3195 2.5457

**N#CCC(=O)CCF**

| conformer | shape | energy above the lowest (kJ/mol) |
| --- | --- | --- |
| 1 | C2-C3-C4-O5 143°; C3-C4-C6-C7 -155°; C4-C6-C7-F8 71° | 0.0 |
| 2 | C2-C3-C4-O5 136°; C3-C4-C6-C7 -44°; C4-C6-C7-F8 -53° | 0.4 |
| 3 | C2-C3-C4-O5 131°; C3-C4-C6-C7 -98°; C4-C6-C7-F8 61° | 0.5 |
| 4 | C2-C3-C4-O5 -154°; C3-C4-C6-C7 174°; C4-C6-C7-F8 180° | 1.6 |
| 5 | C2-C3-C4-O5 1°; C3-C4-C6-C7 179°; C4-C6-C7-F8 180° | 5.8 |

14
N#CCC(=O)CCF conformer 1, 0.0 kJ/mol
N 1.9747 0.5122 -2.5315
C 1.5904 0.9460 -1.5314
C 1.0884 1.4444 -0.2544
C 0.4198 0.3586 0.5898
O 0.5583 0.3648 1.7862
C -0.4076 -0.6777 -0.1380
C -1.4584 -1.2901 0.7511
F -2.4389 -0.3397 0.9992
H 0.3397 2.2151 -0.4493
H 1.8934 1.8887 0.3251
H 0.2798 -1.4502 -0.4940
H -0.8663 -0.2424 -1.0265
H -1.0382 -1.5906 1.7077
H -1.9353 -2.1390 0.2659

14
N#CCC(=O)CCF conformer 2, 0.4 kJ/mol
N -2.4657 1.3428 -0.5169
C -1.6922 0.5725 -0.8979
C -0.6935 -0.4068 -1.3148
C -0.0808 -1.1627 -0.1316
O 0.0631 -2.3565 -0.2002
C 0.3428 -0.3656 1.0814
C 1.0783 0.9083 0.7331
F 2.1386 0.6053 -0.1144
H -1.1338 -1.1347 -1.9906
H 0.1129 0.1120 -1.8371
H -0.5550 -0.0984 1.6457
H 0.9563 -1.0174 1.6987
H 0.4416 1.6260 0.2184
H 1.4875 1.3752 1.6261

14
N#CCC(=O)CCF conformer 3, 0.5 kJ/mol
N -2.2732 -2.1027 -0.9731
C -1.3920 -1.4059 -1.2451
C -0.2573 -0.5347 -1.5346
C 0.7284 -0.4690 -0.3700
O 1.9095 -0.6176 -0.5615
C 0.1791 -0.1194 0.9965
C 0.4076 1.3530 1.2654
F -0.2709 2.0984 0.3053
H -0.6301 0.4779 -1.7036
H 0.2681 -0.8762 -2.4223
H 0.7268 -0.6988 1.7386
H -0.8821 -0.3499 1.0732
H 1.4637 1.6044 1.1907
H 0.0221 1.6405 2.2407

14
N#CCC(=O)CCF conformer 4, 1.6 kJ/mol
N 2.7672 0.7636 -1.4507
C 1.6219 0.9110 -1.4970
C 0.1710 1.0614 -1.5276
C -0.5764 0.1336 -0.5658
O -1.7138 -0.1793 -0.8221
C 0.1311 -0.3078 0.6844
C -0.7850 -1.0851 1.5995
F -0.0688 -1.4590 2.7251
H -0.2079 0.8866 -2.5318
H -0.0833 2.0867 -1.2518
H 0.5352 0.5698 1.1950
H 0.9967 -0.9123 0.4041
H -1.1561 -1.9860 1.1171
H -1.6318 -0.4830 1.9216

**N#CCC(=O)CS**

| conformer | shape | energy above the lowest (kJ/mol) |
| --- | --- | --- |
| 1 | C2-C3-C4-O5 -151°; C3-C4-C6-S7 65°; C4-C6-S7-H12 66° | 0.0 |
| 2 | C2-C3-C4-O5 153°; C3-C4-C6-S7 -59°; C4-C6-S7-H12 89° | 0.8 |
| 3 | C2-C3-C4-O5 -169°; C3-C4-C6-S7 177°; C4-C6-S7-H12 0° | 6.0 |
| 4 | C2-C3-C4-O5 -70°; C3-C4-C6-S7 -58°; C4-C6-S7-H12 -57° | 8.8 |

12
N#CCC(=O)CS conformer 1, 0.0 kJ/mol
N -1.8809 -1.1314 1.8203
C -0.9263 -1.2156 1.1741
C 0.2556 -1.2875 0.3222
C 0.2620 -0.2550 -0.8100
O 0.8342 -0.5106 -1.8404
C -0.3871 1.0818 -0.5628
S 0.5222 1.9768 0.7294
H 0.3399 -2.2735 -0.1281
H 1.1398 -1.1141 0.9358
H -1.3965 0.9598 -0.1719
H -0.4110 1.6466 -1.4888
H 1.6480 2.1225 0.0201

12
N#CCC(=O)CS conformer 2, 0.8 kJ/mol
N 0.6570 2.3121 0.9864
C 0.6295 1.5893 0.0846
C 0.5574 0.6378 -1.0185
C -0.5125 -0.4432 -0.8311
O -1.0099 -0.9513 -1.8042
C -0.8688 -0.8673 0.5723
S 0.5754 -1.5170 1.4655
H 0.3535 1.1530 -1.9535
H 1.5207 0.1345 -1.1085
H -1.2884 -0.0346 1.1334
H -1.6014 -1.6661 0.5078
H 0.9873 -0.3471 1.9658

12
N#CCC(=O)CS conformer 3, 6.0 kJ/mol
N 0.3640 -2.1959 1.9189
C -0.2694 -1.3251 1.4995
C -1.0449 -0.2170 0.9515
C -0.3517 0.5793 -0.1587
O -0.8471 1.6197 -0.5081
C 0.8972 -0.0172 -0.7576
S 1.5980 0.9435 -2.1123
H -1.3096 0.4801 1.7441
H -1.9762 -0.6024 0.5351
H 0.6568 -1.0288 -1.0915
H 1.6289 -0.1291 0.0449
H 0.6540 1.8927 -2.0658

12
N#CCC(=O)CS conformer 4, 8.8 kJ/mol
N 2.2620 0.3777 -1.9618
C 1.8031 0.2056 -0.9153
C 1.2078 -0.0050 0.4006
C -0.1722 0.6606 0.4804
O -0.2739 1.8607 0.4954
C -1.3767 -0.2445 0.5259
S -1.4311 -1.3307 -0.9248
H 1.8407 0.4647 1.1522
H 1.1467 -1.0745 0.5899
H -1.3016 -0.9184 1.3803
H -2.2756 0.3571 0.6159
H -1.4292 -0.3533 -1.8387